Vibrations (computed, gas phase, harmonic)

**O=[N+]([O-])[C@]12C[C@H](CCCc3nnc[nH]3)CN[C@@H]1CNCO2, C12H20N6O3**

Harmonic vibrations (cm^-1): 30, 41, 68, 78, 84, 94, 122, 141, 166, 190, 211, 246, 264, 291, 304, 319, 342, 353, 372, 408, 425, 431, 446, 482, 512, 536, 620, 629, 660, 671, 688, 698, 718, 732, 753, 786, 812, 834, 851, 863, 877, 888, 927, 930, 956, 964, 968, 977, 1012, 1020, 1034, 1044, 1068, 1091, 1093, 1112, 1126, 1132, 1149, 1173, 1185, 1194, 1209, 1221, 1236, 1242, 1249, 1282, 1298, 1308, 1320, 1333, 1341, 1354, 1365, 1372, 1379, 1390, 1393, 1396, 1408, 1410, 1414, 1421, 1456, 1484, 1491, 1494, 1496, 1498, 1502, 1506, 1510, 1527, 1530, 1574, 1592, 3001, 3012, 3027, 3033, 3040, 3056, 3057, 3059, 3062, 3079, 3093, 3094, 3106, 3112, 3135, 3151, 3277, 3540, 3576, 3595
Zero-point energy: 217.7 kcal/mol
Entropy at 298.15 K (vibrations below 60 cm^-1 counted as 60): 571.5 J/(mol K)
Rotational constants (GHz): 0.568, 0.229, 0.201

**O=[N+]([O-])[C@]12C[C@@H](CCCc3nnc[nH]3)CN[C@@H]1CNCO2, C12H20N6O3**

Harmonic vibrations (cm^-1): 21, 54, 56, 73, 78, 103, 136, 153, 176, 182, 206, 258, 276, 303, 313, 339, 357, 360, 374, 396, 431, 441, 470, 477, 482, 539, 550, 572, 613, 626, 660, 678, 725, 746, 780, 826, 844, 847, 852, 875, 879, 884, 919, 938, 952, 965, 1001, 1019, 1028, 1032, 1036, 1058, 1070, 1091, 1110, 1118, 1130, 1138, 1149, 1159, 1183, 1192, 1201, 1226, 1233, 1242, 1254, 1267, 1280, 1312, 1321, 1329, 1333, 1350, 1353, 1370, 1374, 1384, 1392, 1392, 1397, 1404, 1417, 1443, 1445, 1475, 1481, 1483, 1490, 1494, 1500, 1503, 1518, 1534, 1536, 1588, 1592, 2942, 3012, 3015, 3020, 3028, 3033, 3049, 3050, 3064, 3078, 3081, 3100, 3113, 3115, 3118, 3138, 3282, 3532, 3553, 3658
Zero-point energy: 217.6 kcal/mol
Entropy at 298.15 K (vibrations below 60 cm^-1 counted as 60): 569.9 J/(mol K)
Rotational constants (GHz): 0.601, 0.236, 0.221

**O=[N+]([O-])[C@]12CC[C@H]1CCNC2, C7H12N2O2**

Harmonic vibrations (cm^-1): 40, 125, 164, 194, 239, 315, 327, 374, 391, 455, 496, 545, 644, 667, 755, 789, 801, 819, 861, 885, 921, 932, 955, 975, 992, 1048, 1092, 1109, 1141, 1168, 1185, 1191, 1232, 1244, 1254, 1271, 1282, 1310, 1348, 1359, 1385, 1389, 1404, 1416, 1479, 1482, 1491, 1500, 1509, 1513, 1586, 3032, 3034, 3043, 3066, 3078, 3081, 3085, 3097, 3101, 3137, 3150, 3510
Zero-point energy: 123.6 kcal/mol
Entropy at 298.15 K (vibrations below 60 cm^-1 counted as 60): 395.9 J/(mol K)
Rotational constants (GHz): 1.637, 1.115, 0.902

**O=[N+]([O-])[C@]12CC[C@@H]1CCNC2, C7H12N2O2**

Harmonic vibrations (cm^-1): 73, 154, 206, 237, 271, 332, 332, 380, 436, 458, 484, 543, 606, 626, 738, 759, 773, 824, 867, 885, 910, 920, 980, 990, 1010, 1037, 1105, 1125, 1152, 1169, 1172, 1192, 1198, 1234, 1258, 1270, 1284, 1303, 1333, 1347, 1352, 1398, 1415, 1431, 1484, 1487, 1495, 1500, 1509, 1509, 1601, 2938, 2967, 2992, 3062, 3081, 3094, 3095, 3130, 3138, 3144, 3163, 3572
Zero-point energy: 123.7 kcal/mol
Entropy at 298.15 K (vibrations below 60 cm^-1 counted as 60): 387.5 J/(mol K)
Rotational constants (GHz): 1.512, 1.241, 1.005